A relaxed molecule: computed positions (Å); atoms in the order of the SMILES, hydrogens last

atom,x (Å),y (Å),z (Å)
C1,-1.637,1.301,2.721
C2,-1.164,1.584,1.339
N3,-0.749,0.761,0.455
O4,-0.762,-0.559,0.949
C5,-0.451,-1.538,0.028
O6,-0.341,-2.647,0.463
C7,-0.272,-1.179,-1.422
C8,1.214,-1.135,-1.795
C9,1.984,-0.029,-1.093
O10,1.496,1.259,-1.417
H11,-1.580,0.246,2.960
H12,-1.033,1.869,3.430
H13,-2.666,1.645,2.828
H14,-1.146,2.610,0.989
H15,-0.755,-1.981,-1.976
H16,-0.757,-0.240,-1.669
H17,1.670,-2.098,-1.557
H18,1.291,-0.985,-2.872
H19,1.968,-0.186,-0.008
H20,3.025,-0.055,-1.409
H21,0.661,1.356,-0.946

SMILES: C/C=N\OC(=O)CCCO